Reaction enthalpies from bond strengths, computed (gas phase, 298.15 K, bond dissociation enthalpies in kJ/mol, from a machine-learned potential, ±2 kJ/mol):

CC(N)C(=O)NCCN + methane (C) -> methylamine (CN) + CCNC(=O)C(C)N; broken N-C in CC(N)C(=O)NCCN 365, C-H in methane (C) 438; formed N-C in methylamine (CN) 352, C-H in CCNC(=O)C(C)N 428; ΔH 803 - 780 = 23 kJ/mol

FCc1cccc(-c2ccco2)c1 + hydrogen sulfide (S) -> FCS + (2-furyl)benzene (c1ccc(-c2ccco2)cc1); broken C-C in FCc1cccc(-c2ccco2)c1 433, S-H in hydrogen sulfide (S) 380; formed C-S in FCS 317, C-H in (2-furyl)benzene (c1ccc(-c2ccco2)cc1) 471; ΔH 813 - 788 = 25 kJ/mol